## Computed conformers (isolated molecules, atoms numbered as in the SMILES, hydrogens last, ±0.1 kcal/mol)

### COC(=O)/C=C/c1cccs1

conformer: shape | ΔE (kcal/mol)
1: C1-O2-C3-O4 0°; O2-C3-C5-C6 -180°; C5-C6-C7-C8 -180° | 0.00
2: C1-O2-C3-O4 0°; O2-C3-C5-C6 0°; C5-C6-C7-C8 -180° | 0.77
3: C1-O2-C3-O4 0°; O2-C3-C5-C6 -180°; C5-C6-C7-C8 0° | 1.13
4: C1-O2-C3-O4 0°; O2-C3-C5-C6 0°; C5-C6-C7-C8 1° | 1.76

### COC(=O)/C=C\c1cccs1

1: C1-O2-C3-O4 0°; O2-C3-C5-C6 179°; C5-C6-C7-C8 1° | 0.00
2: C1-O2-C3-O4 0°; O2-C3-C5-C6 0°; C5-C6-C7-C8 -179° | 1.30
3: C1-O2-C3-O4 -4°; O2-C3-C5-C6 -46°; C5-C6-C7-C8 -33° | 3.24
4: C1-O2-C3-O4 -176°; O2-C3-C5-C6 73°; C5-C6-C7-C8 26° | 8.35

### COC(=O)COC(=O)/C=C/C#N

1: C1-O2-C3-O4 0°; O2-C3-C5-O6 -176°; C3-C5-O6-C7 73°; C5-O6-C7-O8 4°; O6-C7-C9-C10 -180° | 0.00
2: C1-O2-C3-O4 -1°; O2-C3-C5-O6 -175°; C3-C5-O6-C7 72°; C5-O6-C7-O8 6°; O6-C7-C9-C10 5° | 0.68
3: C1-O2-C3-O4 -3°; O2-C3-C5-O6 -13°; C3-C5-O6-C7 -70°; C5-O6-C7-O8 -1°; O6-C7-C9-C10 179° | 0.80
4: C1-O2-C3-O4 -3°; O2-C3-C5-O6 -13°; C3-C5-O6-C7 -70°; C5-O6-C7-O8 -2°; O6-C7-C9-C10 -3° | 1.49
5: C1-O2-C3-O4 0°; O2-C3-C5-O6 180°; C3-C5-O6-C7 180°; C5-O6-C7-O8 0°; O6-C7-C9-C10 0° | 2.11

### COC(=O)COC(=O)/C=C\C#N

1: C1-O2-C3-O4 0°; O2-C3-C5-O6 177°; C3-C5-O6-C7 -72°; C5-O6-C7-O8 -5°; O6-C7-C9-C10 0° | 0.00
2: C1-O2-C3-O4 0°; O2-C3-C5-O6 -175°; C3-C5-O6-C7 74°; C5-O6-C7-O8 5°; O6-C7-C9-C10 -173° | 0.03
3: C1-O2-C3-O4 2°; O2-C3-C5-O6 12°; C3-C5-O6-C7 70°; C5-O6-C7-O8 3°; O6-C7-C9-C10 4° | 0.78
4: C1-O2-C3-O4 -3°; O2-C3-C5-O6 -9°; C3-C5-O6-C7 -71°; C5-O6-C7-O8 -2°; O6-C7-C9-C10 -178° | 0.82

### COC(=O)COC(=O)/C=C\C(C)C

1: C1-O2-C3-O4 0°; O2-C3-C5-O6 174°; C3-C5-O6-C7 -73°; C5-O6-C7-O8 -4°; O6-C7-C9-C10 -172° | 0.00
2: C1-O2-C3-O4 0°; O2-C3-C5-O6 -174°; C3-C5-O6-C7 73°; C5-O6-C7-O8 4°; O6-C7-C9-C10 -175° | 0.00
3: C1-O2-C3-O4 -1°; O2-C3-C5-O6 -172°; C3-C5-O6-C7 71°; C5-O6-C7-O8 4°; O6-C7-C9-C10 -178° | 0.01
4: C1-O2-C3-O4 3°; O2-C3-C5-O6 14°; C3-C5-O6-C7 69°; C5-O6-C7-O8 1°; O6-C7-C9-C10 172° | 0.57
5: C1-O2-C3-O4 0°; O2-C3-C5-O6 -180°; C3-C5-O6-C7 -179°; C5-O6-C7-O8 0°; O6-C7-C9-C10 173° | 1.87

### COC(=O)COC(=O)/C=C/C(N)=O

1: C1-O2-C3-O4 0°; O2-C3-C5-O6 176°; C3-C5-O6-C7 -73°; C5-O6-C7-O8 -3°; O6-C7-C9-C10 -179° | 0.00
2: C1-O2-C3-O4 -3°; O2-C3-C5-O6 -14°; C3-C5-O6-C7 -70°; C5-O6-C7-O8 -1°; O6-C7-C9-C10 178° | 0.58
3: C1-O2-C3-O4 1°; O2-C3-C5-O6 176°; C3-C5-O6-C7 -74°; C5-O6-C7-O8 -6°; O6-C7-C9-C10 -10° | 0.77
4: C1-O2-C3-O4 -1°; O2-C3-C5-O6 -173°; C3-C5-O6-C7 73°; C5-O6-C7-O8 4°; O6-C7-C9-C10 8° | 0.78
5: C1-O2-C3-O4 -4°; O2-C3-C5-O6 -14°; C3-C5-O6-C7 -69°; C5-O6-C7-O8 -1°; O6-C7-C9-C10 -4° | 1.40